**Calculated conformers (gas phase, atoms numbered as in the SMILES, hydrogens last, machine-learned potential, ±0.004 eV)**

CS(=O)(=O)[C@@H](CC=O)COc1ccccc1

conformer  shape                                                                                         ΔE (eV)
1          C1-S2-C5-C6 170°; S2-C5-C6-C7 -163°; C5-C6-C7-O8 3°; S2-C5-C9-O10 63°; C5-C9-O10-C11 75°      0.000
2          C1-S2-C5-C6 -62°; S2-C5-C6-C7 -159°; C5-C6-C7-O8 4°; S2-C5-C9-O10 -77°; C5-C9-O10-C11 -179°   0.038
3          C1-S2-C5-C6 168°; S2-C5-C6-C7 -161°; C5-C6-C7-O8 4°; S2-C5-C9-O10 72°; C5-C9-O10-C11 179°     0.049
4          C1-S2-C5-C6 68°; S2-C5-C6-C7 -91°; C5-C6-C7-O8 0°; S2-C5-C9-O10 175°; C5-C9-O10-C11 179°      0.095
5          C1-S2-C5-C6 -49°; S2-C5-C6-C7 -52°; C5-C6-C7-O8 130°; S2-C5-C9-O10 -73°; C5-C9-O10-C11 -180°  0.127

CS(=O)(=O)[C@@H](CC=O)Cc1ccccc1

conformer  shape                                                                                         ΔE (eV)
1          C1-S2-C5-C6 155°; S2-C5-C6-C7 -160°; C5-C6-C7-O8 7°; S2-C5-C9-C10 68°; C5-C9-C10-C11 68°      0.000
2          C1-S2-C5-C6 65°; S2-C5-C6-C7 -92°; C5-C6-C7-O8 0°; S2-C5-C9-C10 174°; C5-C9-C10-C11 111°      0.050
3          C1-S2-C5-C6 -91°; S2-C5-C6-C7 76°; C5-C6-C7-O8 -1°; S2-C5-C9-C10 170°; C5-C9-C10-C11 -75°     0.069
4          C1-S2-C5-C6 104°; S2-C5-C6-C7 -72°; C5-C6-C7-O8 -11°; S2-C5-C9-C10 175°; C5-C9-C10-C11 109°   0.077
5          C1-S2-C5-C6 -50°; S2-C5-C6-C7 -162°; C5-C6-C7-O8 -114°; S2-C5-C9-C10 -67°; C5-C9-C10-C11 99°  0.094

CS(=O)(=O)[C@@H](CC=O)Cc1ccco1

conformer  shape                                                                                        ΔE (eV)
1          C1-S2-C5-C6 151°; S2-C5-C6-C7 -80°; C5-C6-C7-O8 -34°; S2-C5-C9-C10 64°; C5-C9-C10-C11 -116°  0.000
2          C1-S2-C5-C6 173°; S2-C5-C6-C7 -162°; C5-C6-C7-O8 5°; S2-C5-C9-C10 79°; C5-C9-C10-C11 57°     0.021
3          C1-S2-C5-C6 105°; S2-C5-C6-C7 -72°; C5-C6-C7-O8 -10°; S2-C5-C9-C10 177°; C5-C9-C10-C11 118°  0.024
4          C1-S2-C5-C6 104°; S2-C5-C6-C7 -73°; C5-C6-C7-O8 -10°; S2-C5-C9-C10 -74°; C5-C9-C10-C11 87°   0.039
5          C1-S2-C5-C6 154°; S2-C5-C6-C7 -84°; C5-C6-C7-O8 -24°; S2-C5-C9-C10 174°; C5-C9-C10-C11 112°  0.046

CS(=O)(=O)[C@@H](CN)CC=O

conformer  shape                                                                                                                    ΔE (eV)
1          C1-S2-C5-C6 72°; S2-C5-C6-N7 -78°; C5-C6-N7-H17 169°; S2-C5-C8-C9 161°; C5-C8-C9-O10 -4°                                 0.000
2          C1-S2-C5-C6 117°; S2-C5-C6-N7 -67°; C5-C6-N7-H17 81°; S2-C5-C8-C9 72°; C5-C8-C9-O10 12°; hydrogen bond N7-H···O3 2.23 Å  0.007
3          C1-S2-C5-C6 -71°; S2-C5-C6-N7 80°; C5-C6-N7-H17 80°; S2-C5-C8-C9 172°; C5-C8-C9-O10 97°                                  0.048
4          C1-S2-C5-C6 166°; S2-C5-C6-N7 170°; C5-C6-N7-H17 72°; S2-C5-C8-C9 159°; C5-C8-C9-O10 -39°                                0.058
5          C1-S2-C5-C6 167°; S2-C5-C6-N7 70°; C5-C6-N7-H17 -57°; S2-C5-C8-C9 90°; C5-C8-C9-O10 1°                                   0.086

CS(=O)(=O)C[C@@H](CC=O)CC(=O)O

conformer  shape                                                                                       ΔE (eV)
1          C1-S2-C5-C6 -75°; S2-C5-C6-C7 152°; C5-C6-C7-C8 -71°; C6-C7-C8-O9 -1°; C5-C6-C10-C11 -65°   0.000
2          C1-S2-C5-C6 -178°; S2-C5-C6-C7 -57°; C5-C6-C7-C8 -56°; C6-C7-C8-O9 -11°; C5-C6-C10-C11 61°  0.005
3          C1-S2-C5-C6 170°; S2-C5-C6-C7 58°; C5-C6-C7-C8 55°; C6-C7-C8-O9 9°; C5-C6-C10-C11 168°      0.038
4          C1-S2-C5-C6 62°; S2-C5-C6-C7 59°; C5-C6-C7-C8 -94°; C6-C7-C8-O9 -23°; C5-C6-C10-C11 -65°    0.050
5          C1-S2-C5-C6 177°; S2-C5-C6-C7 149°; C5-C6-C7-C8 59°; C6-C7-C8-O9 -2°; C5-C6-C10-C11 169°    0.059

CS(=O)(=O)C[C@@H](CC=O)Cc1ccccc1

conformer  shape                                                                                       ΔE (eV)
1          C1-S2-C5-C6 -174°; S2-C5-C6-C7 -51°; C5-C6-C7-C8 -56°; C6-C7-C8-O9 -14°; C5-C6-C10-C11 55°  0.000
2          C1-S2-C5-C6 -76°; S2-C5-C6-C7 150°; C5-C6-C7-C8 -69°; C6-C7-C8-O9 -2°; C5-C6-C10-C11 170°   0.020
3          C1-S2-C5-C6 62°; S2-C5-C6-C7 60°; C5-C6-C7-C8 -92°; C6-C7-C8-O9 -27°; C5-C6-C10-C11 61°     0.027
4          C1-S2-C5-C6 171°; S2-C5-C6-C7 62°; C5-C6-C7-C8 57°; C6-C7-C8-O9 6°; C5-C6-C10-C11 179°      0.032
5          C1-S2-C5-C6 169°; S2-C5-C6-C7 59°; C5-C6-C7-C8 55°; C6-C7-C8-O9 8°; C5-C6-C10-C11 59°       0.033